# Conformers of CN(C)/C=C/C(=O)CC(F)(F)F, calculated (gas phase, atoms numbered as in the SMILES, hydrogens last, ±0.4 kJ/mol)

conformer,shape,ΔE (kJ/mol)
1,C1-N2-C4-C5 -166°; C4-C5-C6-O7 3°; C5-C6-C8-C9 69°; C6-C8-C9-F10 172°,0.0
2,C1-N2-C4-C5 3°; C4-C5-C6-O7 0°; C5-C6-C8-C9 71°; C6-C8-C9-F10 -67°,0.0
3,C1-N2-C4-C5 166°; C4-C5-C6-O7 -1°; C5-C6-C8-C9 -179°; C6-C8-C9-F10 -62°,3.8